Heats of reaction (calculated, gas phase, 298.15 K, machine-learned potential, ±3 kJ/mol):

| reaction | ΔH (kJ/mol) | Gibbs energy of reaction (kJ/mol) |
| --- | --- | --- |
| O=CC(O)C(O)C1CO1 + hydroxylamine, NO ⇌ ON=CC(O)C(O)C1CO1 + water, O | -47.7 | -43.6 |
| O=CC(O)C(O)C1CO1 + hydrogen cyanide, C#N ⇌ N#CC(O)C(O)C(O)C1CO1 | -54.3 | -6.0 |
| O=CC(O)C(O)C1CO1 + methanol, CO ⇌ COC(O)C(O)C(O)C1CO1 | -48.4 | 5.0 |
| O=CC(O)C(O)C1CO1 + hydrogen, [H][H] ⇌ OCC(O)C(O)C1CO1 | -79.4 | -39.8 |